Calculated geometry (gas phase, Å, at the energy minimum)

17
C4H9FNOP
C 0.130 -0.130 -1.379
H -0.491 2.229 0.519
H -0.380 0.652 -1.940
H 0.750 -0.706 -2.066
C 0.068 1.429 1.000
O -2.449 0.507 -0.795
H 0.624 1.853 1.837
C 1.864 -0.705 0.818
H 2.456 -1.375 0.196
C -0.877 -1.025 -0.774
H -0.634 0.685 1.379
N -2.085 -0.809 -0.456
P 1.278 0.719 -0.179
H 1.052 -1.270 1.275
H -3.377 0.521 -0.551
F -0.440 -2.256 -0.490
H 2.511 -0.319 1.605
SMILES: CP(C)C/C(F)=N\O

17
C3H8N2O3S
O 1.124 2.363 -1.040
S -1.207 0.597 -0.214
C 0.767 -1.281 -0.860
C -1.058 0.624 1.538
H -0.322 1.377 1.810
C 0.437 0.181 -0.782
H -2.042 0.896 1.914
H -0.758 -0.368 1.861
H -0.045 -1.795 -1.370
H 0.828 -2.835 0.470
H 1.773 -1.580 0.891
O -1.476 1.947 -0.656
H 1.674 -1.373 -1.460
H 0.166 2.511 -0.904
N 1.354 1.022 -1.098
O -2.092 -0.459 -0.592
N 0.876 -1.826 0.494
SMILES: CS(=O)(=O)/C(CN)=N\O

26
C9H11NO4S
H 0.519 1.651 0.392
H -2.865 -0.449 -0.434
H 2.582 0.855 0.262
C 1.176 -1.816 -1.308
O 0.149 -0.377 0.218
C -3.452 0.361 -0.011
H -3.929 0.079 0.923
C 3.577 -0.436 -1.129
C 3.483 -1.542 -1.960
C 2.481 -0.007 -0.380
C 0.194 0.805 1.000
O -1.610 1.973 -0.886
O -2.805 0.848 3.018
H 2.185 -3.094 -2.688
H -2.823 0.567 3.937
S -2.374 1.718 0.297
C -1.203 1.028 1.482
H 0.851 0.680 1.862
H 4.508 0.108 -1.054
N -1.477 0.681 2.679
O -3.102 2.773 0.925
C 1.281 -0.701 -0.476
H -4.186 0.725 -0.728
C 2.274 -2.230 -2.043
H 4.336 -1.866 -2.536
H 0.231 -2.337 -1.362
SMILES: CS(=O)(=O)/C(COc1ccccc1)=N\O

18
C3H9NO3SSi
H 0.254 -3.274 1.130
N 0.411 -1.434 1.283
O -0.161 -2.545 0.663
H 2.753 2.322 0.719
H 1.675 1.178 -1.080
C -0.836 -1.074 -1.781
O -2.561 -0.709 0.150
H -0.858 -2.131 -1.548
S -1.358 -0.148 -0.376
O -1.309 1.242 -0.742
H 0.738 3.232 -0.208
C -0.049 -0.323 0.855
H -0.349 1.564 1.772
H 1.127 0.711 2.247
H 0.159 -0.738 -2.065
Si 1.439 1.987 0.132
H -1.555 -0.818 -2.557
C 0.480 0.957 1.406
SMILES: CS(=O)(=O)/C(C[SiH3])=N\O

25
C9H11NO3S
C 2.287 0.835 -2.896
C -1.027 -2.215 2.715
O 2.589 0.854 -0.311
O -1.719 -0.006 -1.863
H -1.155 -3.081 3.348
H 3.316 1.169 -3.015
C 0.238 -1.667 2.528
H -1.980 -0.431 -2.683
C -2.125 -1.640 2.086
H -2.810 -0.083 0.775
S 1.801 1.478 -1.333
H 1.652 1.249 -3.671
H -3.112 -2.058 2.227
N -0.393 0.340 -2.110
H 2.232 -0.248 -2.871
O 1.754 2.908 -1.407
C -0.518 1.253 0.211
C 0.406 -0.551 1.717
C -1.957 -0.525 1.272
H 0.093 1.998 0.719
H 1.096 -2.108 3.016
C 0.125 0.929 -1.107
C -0.693 0.029 1.085
H -1.490 1.700 0.001
H 1.391 -0.130 1.567
SMILES: CS(=O)(=O)/C(Cc1ccccc1)=N/O

25
C9H11NO3S
O -3.163 -2.012 0.424
H 1.672 -0.543 -3.205
C -1.719 1.296 -0.203
H 1.871 0.939 1.506
C 1.720 -0.217 -2.175
O -0.891 1.160 2.267
C 2.492 1.342 -0.512
C 1.071 -0.947 -1.188
H -0.683 1.382 -0.520
C 0.362 -1.310 1.197
H -2.308 0.713 -0.909
H 0.509 -1.835 -1.449
H 2.932 1.504 -2.607
H 3.042 2.233 -0.245
N -1.815 -2.133 0.610
C 1.127 -0.539 0.146
H -3.466 -1.188 0.853
H -2.166 2.276 -0.048
C 1.842 0.609 0.477
H 0.562 -2.378 1.117
C -1.122 -1.137 1.028
C 2.430 0.933 -1.839
S -1.779 0.495 1.365
O -3.170 0.332 1.718
H 0.652 -0.972 2.191
SMILES: CS(=O)(=O)/C(Cc1ccccc1)=N\O